# Conformers of C=C[C@@H](O/C=C\C1CCC1)C(=O)O, calculated (isolated molecules, atoms numbered as in the SMILES, hydrogens last, ±0.1 kcal/mol)

conformer	shape	relative energy (kcal/mol)
1	C1-C2-C3-O4 3°; C2-C3-O4-C5 -155°; C3-O4-C5-C6 -155°; C5-C6-C7-C8 128°; C2-C3-C11-O12 72°	0.00
2	C1-C2-C3-O4 2°; C2-C3-O4-C5 -84°; C3-O4-C5-C6 173°; C5-C6-C7-C8 56°; C2-C3-C11-O12 54°	0.12
3	C1-C2-C3-O4 -3°; C2-C3-O4-C5 -167°; C3-O4-C5-C6 -164°; C5-C6-C7-C8 53°; C2-C3-C11-O12 -111°	0.98
4	C1-C2-C3-O4 123°; C2-C3-O4-C5 -77°; C3-O4-C5-C6 -177°; C5-C6-C7-C8 147°; C2-C3-C11-O12 52°	1.00
5	C1-C2-C3-O4 0°; C2-C3-O4-C5 -159°; C3-O4-C5-C6 164°; C5-C6-C7-C8 52°; C2-C3-C11-O12 76°	1.44